Computed enthalpies of isomers (gas phase, 298.15 K, ±0.015 eV):

**C13H14O5**

isomer: relative enthalpy (eV)
COC(=O)COC(=O)/C=C/c1ccc(OC)cc1: 0.000
COC(=O)COC(=O)/C=C\c1ccc(OC)cc1: 0.199

**C2H4NP**

C[P@@H]C#N: 0.000
N#CCP: 0.194

**C19H16FN3O**

CC(=O)/C(=N/c1ccccc1)c1cccc2cc(F)c(NN)cc12: 0.000
CC(=O)/C(=N\c1ccccc1)c1cccc2cc(F)c(NN)cc12: 0.141

**C4H11NOS**

N[C@@H](CS)CCO: 0.000
C[C@@H](CN)[S@@](C)=O: 0.621
C[S@@](=O)CCCN: 0.663
COCNCSC: 0.751
CN(C)COCS: 0.843

**C4H10N2O3**

NC(=O)[C@@](N)(O)CCO: 0.000
NCCNC(=O)OCO: 0.180
NCN[C@@H](CO)C(=O)O: 0.572
CN(C)N[C@@H](O)C(=O)O: 1.523
COCCN(C)[N+](=O)[O-]: 4.632

**C4H4O4**

O=C(O)/C=C/C(=O)O: 0.000
CC(=O)OC(=O)C=O: 0.741
CC(=O)C(=O)C(=O)O: 0.770
COC(=O)C(=O)C=O: 1.555